Calculated positions (Å), relaxed molecules. Atoms in the order of the SMILES, hydrogens last

## C=C(C)/C=C/[C@H]1C[C@H]1c1ccc(OC)cc1

atom x y z
C1 -2.201 -2.639 3.557
C2 -1.343 -1.928 2.809
C3 -0.142 -2.566 2.176
C4 -1.575 -0.504 2.587
C5 -0.781 0.298 1.863
C6 -1.057 1.723 1.629
C7 0.093 2.695 1.491
C8 -0.716 2.343 0.282
C9 -0.135 1.506 -0.806
C10 1.161 1.700 -1.260
C11 1.702 0.927 -2.289
C12 0.926 -0.067 -2.875
O13 1.349 -0.884 -3.877
C14 2.664 -0.677 -4.353
C15 -0.381 -0.278 -2.430
C16 -0.900 0.501 -1.412
H17 -3.066 -2.171 4.008
H18 -2.055 -3.695 3.731
H19 0.779 -2.102 2.531
H20 -0.105 -3.628 2.409
H21 -0.167 -2.449 1.091
H22 -2.467 -0.086 3.044
H23 0.110 -0.106 1.396
H24 -1.951 2.102 2.104
H25 -0.020 3.677 1.924
H26 1.086 2.274 1.560
H27 -1.419 3.096 -0.048
H28 1.772 2.471 -0.807
H29 2.714 1.112 -2.614
H30 2.820 -1.410 -5.137
H31 2.780 0.327 -4.766
H32 3.400 -0.829 -3.562
H33 -0.966 -1.059 -2.893
H34 -1.908 0.321 -1.063

## C=C([C@H]1CO1)N(C)C

atom x y z
C1 -1.595 0.929 -0.398
C2 -0.384 0.354 -0.417
C3 -0.052 -0.673 -1.446
C4 -0.620 -2.025 -1.401
O5 -1.095 -1.054 -2.331
N6 0.689 0.689 0.416
C7 1.402 -0.437 0.998
C8 0.424 1.727 1.388
H9 -1.873 1.666 0.338
H10 -2.309 0.660 -1.159
H11 0.913 -0.546 -1.926
H12 -1.313 -2.262 -0.603
H13 -0.076 -2.853 -1.839
H14 2.323 -0.076 1.453
H15 0.809 -0.945 1.770
H16 1.663 -1.162 0.233
H17 0.075 2.624 0.882
H18 -0.331 1.427 2.128
H19 1.349 1.957 1.912